Distorted molecules: calculated positions (Å), displacements from the relaxed shape (Å), forces (kcal/mol/Å, ±0.2) and work on the way back, half of force times distance (kcal/mol); atoms in the order of the SMILES, hydrogens last

CC(=O)Cc1cccc(CC(C)=O)c1

atom x y z dx dy dz Fx Fy Fz work
C1 -3.087 0.503 -1.021 0.201 0.007 -0.030 -370.7 -61.7 205.9 40.6
C2 -2.740 0.589 0.326 0.026 0.021 -0.092 41.3 7.1 45.5 1.5
O3 -3.039 -0.173 1.197 -0.027 0.109 -0.048 -24.8 -36.7 21.9 2.2
C4 -1.864 1.679 0.659 -0.004 -0.064 -0.088 17.0 167.1 77.3 8.8
C5 -0.414 1.514 0.390 0.052 0.075 0.136 -3.8 -71.6 -79.1 8.2
C6 0.097 2.008 -0.953 0.014 -0.104 -0.121 -423.9 109.9 186.7 20.0
C7 1.194 1.776 -1.189 -0.160 -0.002 0.106 545.3 -70.6 -204.2 54.4
C8 2.220 0.842 -0.707 0.141 0.073 -0.028 -118.6 -54.5 80.2 11.5
C9 1.574 0.063 0.393 0.031 -0.024 -0.022 -7.2 76.3 -40.5 0.6
C10 2.308 -0.992 1.003 -0.012 0.047 -0.050 -96.5 -79.7 42.8 2.4
C11 2.229 -2.219 0.127 -0.055 0.040 -0.017 82.1 12.9 -6.2 1.9
C12 1.021 -2.959 0.308 0.004 0.112 0.146 38.1 -144.1 -88.4 14.4
O13 3.178 -2.519 -0.625 -0.046 0.016 -0.058 -49.3 11.4 30.0 -0.4
C14 0.207 0.368 0.930 -0.066 -0.060 0.060 117.5 125.9 -168.5 12.7
H15 -3.690 -0.478 -1.125 0.104 -0.028 0.030 21.2 33.1 -2.2 -0.6
H16 -3.905 1.324 -1.177 0.079 0.004 -0.017 31.1 -28.1 3.6 -1.1
H17 -2.544 0.563 -1.666 -0.076 -0.051 0.033 269.9 34.8 -288.9 15.9
H18 -2.214 2.769 0.198 0.018 0.119 -0.071 15.4 -64.6 14.9 4.2
H19 -1.875 1.983 1.812 -0.007 0.108 -0.015 -13.4 -26.0 -48.4 1.0
H20 -0.500 2.853 -1.327 -0.021 -0.047 -0.011 7.3 -15.1 -7.5 -0.3
H21 1.872 2.270 -2.068 0.097 -0.038 0.070 -57.7 -6.9 29.5 1.6
H22 3.105 0.458 -1.266 0.044 -0.042 -0.222 -18.3 19.5 17.8 2.8
H23 3.254 -0.835 1.192 -0.109 -0.076 0.004 112.9 29.8 18.3 7.2
H24 1.799 -1.273 1.999 -0.083 0.013 -0.021 18.6 7.6 -29.5 0.4
H25 0.823 -3.511 1.197 -0.104 0.061 0.069 9.7 -1.6 21.6 -0.2
H26 1.114 -3.813 -0.611 0.077 -0.003 0.021 -11.2 43.4 58.3 -0.1
H27 0.200 -2.464 0.049 0.051 -0.043 -0.006 -78.3 58.2 -18.8 3.2
H28 -0.179 -0.008 1.713 -0.022 0.093 0.000 -54.0 -76.1 127.8 2.9

Sum of the work: 215.7 kcal/mol. Energy above the relaxed shape: 200.8 kcal/mol

O=NO[C@@H]1CCC[C@H](Cl)C1

atom x y z dx dy dz Fx Fy Fz work
O1 -0.565 -3.445 -2.693 -0.035 -0.004 -0.068 -0.6 22.4 29.4 1.0
N2 -0.656 -2.834 -1.663 -0.016 -0.005 -0.031 -2.7 -27.2 -22.5 -0.4
O3 -0.285 -1.519 -1.814 0.037 -0.055 0.027 -9.7 11.6 3.9 0.4
C4 -0.390 -0.800 -0.535 0.023 -0.048 0.059 0.1 13.0 -34.6 1.3
C5 -0.793 0.651 -0.858 0.055 -0.014 0.050 -18.7 -11.4 -61.5 2.0
C6 -0.811 1.436 0.439 0.069 -0.062 0.069 -70.9 76.9 -26.2 5.7
C7 0.498 1.547 1.111 0.024 0.062 0.036 1.8 -111.0 -25.4 3.9
C8 0.891 0.030 1.377 0.004 -0.026 0.005 55.2 31.8 -45.6 0.4
Cl9 2.541 -0.004 2.105 0.049 -0.033 -0.066 -1.6 -0.8 4.2 0.2
C10 0.970 -0.842 0.061 0.034 -0.057 -0.048 -48.6 13.3 74.3 3.0
H11 -1.130 -1.255 0.112 0.037 -0.005 0.092 -5.4 -7.8 -2.7 0.2
H12 -1.856 0.595 -1.424 -0.032 -0.054 -0.033 54.6 9.3 32.4 1.7
H13 -0.019 1.074 -1.646 0.118 -0.023 -0.030 -34.6 -16.5 37.3 2.4
H14 -1.159 2.553 0.231 0.007 0.029 0.093 11.6 -49.1 1.9 0.6
H15 -1.659 1.068 1.075 -0.013 -0.036 0.031 22.7 0.3 -4.3 0.2
H16 1.244 1.875 0.446 0.010 -0.064 0.012 19.7 24.3 -13.6 0.8
H17 0.409 2.046 1.998 -0.031 -0.015 -0.002 5.6 32.5 49.8 0.4
H18 0.257 -0.377 2.081 0.054 0.011 -0.014 -31.2 -23.2 33.1 1.2
H19 1.628 -0.412 -0.595 -0.068 -0.030 -0.031 43.0 21.6 -35.4 1.2
H20 1.223 -1.858 0.288 0.013 -0.045 -0.057 9.6 -9.9 5.5 -0.1

Sum of the work: 26.1 kcal/mol. Energy above the relaxed shape: 27.0 kcal/mol